Conformers (calculated, isolated molecules, atoms numbered as in the SMILES, hydrogens last, machine-learned potential, ±0.004 eV)

CC(C)c1ccccc1B(O)O:

| conformer | shape | relative energy (eV) |
| --- | --- | --- |
| 1 | C1-C2-C4-C5 -42°; C8-C9-B10-O11 -141°; C9-B10-O11-H24 179°; C9-B10-O12-H25 6° | 0.000 |
| 2 | C1-C2-C4-C5 -104°; C8-C9-B10-O11 -140°; C9-B10-O11-H24 179°; C9-B10-O12-H25 6° | 0.008 |
| 3 | C1-C2-C4-C5 -88°; C8-C9-B10-O11 163°; C9-B10-O11-H24 -179°; C9-B10-O12-H25 177° | 0.129 |

CC(C)c1ccccc1[C@H](C)[C@H]1CCCC[C@H]1CN:

| conformer | shape | relative energy (eV) |
| --- | --- | --- |
| 1 | C1-C2-C4-C5 -74°; C8-C9-C10-C11 69°; C9-C10-C12-C13 -169°; C16-C17-C18-N19 -68°; C17-C18-N19-H47 -66°; C10 on C12 equatorial; C18 on C17 axial | 0.000 |
| 2 | C1-C2-C4-C5 -72°; C8-C9-C10-C11 69°; C9-C10-C12-C13 -171°; C16-C17-C18-N19 -68°; C17-C18-N19-H47 63°; C10 on C12 equatorial; C18 on C17 axial | 0.001 |
| 3 | C1-C2-C4-C5 -100°; C8-C9-C10-C11 65°; C9-C10-C12-C13 166°; C16-C17-C18-N19 -68°; C17-C18-N19-H47 -69°; C10 on C12 axial; C18 on C17 equatorial | 0.052 |
| 4 | C1-C2-C4-C5 -73°; C8-C9-C10-C11 25°; C9-C10-C12-C13 84°; C16-C17-C18-N19 -140°; C17-C18-N19-H47 178°; C10 on C12 equatorial; C18 on C17 axial | 0.155 |
| 5 | C1-C2-C4-C5 -99°; C8-C9-C10-C11 71°; C9-C10-C12-C13 169°; C16-C17-C18-N19 42°; C17-C18-N19-H47 -153°; C10 on C12 axial; C18 on C17 equatorial | 0.161 |